# Computed binding of pairs of molecules (gas phase, best geometry found, against the relaxed molecules far apart, from a machine-learned potential, ±0.1 kcal/mol)

pair                                                 energy gained on contact (kcal/mol)  closest contact
Cl/C=C/C1CC1 with acetylene, C#C                     2.8                                  Cl···H 2.90 Å
C#CCCF with acetylene, C#C                           2.8                                  F···H 2.41 Å
NC1CCCC1 with trimethylamine, CN(C)C                 2.9                                  H···H 2.44 Å
N#CCC=S with methanethiol, CS                        4.6                                  N···H 2.57 Å
CS[C@@H]1CCO1 with chlorobenzene, Clc1ccccc1         4.9                                  H···C 2.64 Å
acetonitrile, CC#N with naphthalene, c1ccc2ccccc2c1  5.3                                  H···C 2.98 Å
[C-]#[N+]CC1CC1 with acetone, CC(C)=O                6.1                                  H···O 2.33 Å
cyanide, [C-]#N with ethylene oxide, C1CO1           8.3                                  N···H 2.43 Å

17
Cl/C=C/C1CC1 and C#C, energy gained on contact 2.8 kcal/mol
Cl 1.3211 0.3898 -3.0992
C 1.1533 0.5470 -1.3832
C 1.5055 -0.4218 -0.5454
C 1.3123 -0.3478 0.9190
C 0.0596 -0.9348 1.5226
C 0.2816 0.5514 1.5355
H 0.7210 1.4867 -1.0790
H 1.9418 -1.3291 -0.9461
H 2.2130 -0.5027 1.4986
H -0.6834 -1.3074 0.8334
H 0.1545 -1.4788 2.4496
H -0.3387 1.1416 0.8782
H 0.5295 1.0209 2.4747
C -2.1663 0.1872 -1.7206
C -2.9210 0.4047 -0.8087
H -1.4945 -0.0001 -2.5238
H -3.5894 0.5933 -0.0056

14
C#CCCF and C#C, energy gained on contact 2.8 kcal/mol
C -1.4351 1.8711 -1.8053
C -1.3256 1.0587 -0.9223
C -1.1637 0.0376 0.1089
C -0.4979 -1.1935 -0.4737
F -0.3622 -2.1491 0.5280
H -1.5381 2.5985 -2.5715
H -0.5488 0.4239 0.9215
H -2.1346 -0.2365 0.5209
H -1.0981 -1.6300 -1.2692
H 0.4963 -0.9580 -0.8478
C 2.6745 0.5764 1.3803
C 2.1379 -0.4904 1.5300
H 3.1528 1.5157 1.2527
H 1.6426 -1.4245 1.6474